A relaxed molecule: calculated positions (Å); atoms in the order of the SMILES, hydrogens last

# S=C(Cc1cccs1)OCC1CCC1

Bonds of each atom but hydrogen, with their lengths:
S1: C2 1.630
C2: S1 1.630, C3 1.511, O9 1.325
C3: C2 1.511, C4 1.500, H15 1.091, H16 1.085
C4: C3 1.500, C5 1.367, S8 1.719
C5: C4 1.367, C6 1.422, H17 1.081
C6: C5 1.422, C7 1.366, H18 1.078
C7: C6 1.366, S8 1.712, H19 1.076
S8: C4 1.719, C7 1.712
O9: C2 1.325, C10 1.439
C10: O9 1.439, C11 1.504, H20 1.090, H21 1.090
C11: C10 1.504, C12 1.545, C14 1.545, H22 1.092
C12: C11 1.545, C13 1.545, H23 1.089, H24 1.088
C13: C12 1.545, C14 1.545, H25 1.086, H26 1.090
C14: C11 1.545, C13 1.545, H27 1.089, H28 1.088

atom,x (Å),y (Å),z (Å)
S1,-3.537,-0.669,0.196
C2,-1.962,-0.783,0.600
C3,-1.275,-2.072,0.988
C4,-0.206,-2.441,0.002
C5,-0.363,-3.119,-1.175
C6,0.851,-3.257,-1.902
C7,1.910,-2.681,-1.260
S8,1.432,-1.970,0.222
O9,-1.089,0.213,0.634
C10,-1.522,1.530,0.250
C11,-0.307,2.416,0.222
C12,0.900,2.014,-0.655
C13,1.825,2.569,0.451
C14,0.643,2.454,1.440
H15,-0.845,-1.939,1.982
H16,-2.022,-2.858,1.036
H17,-1.319,-3.500,-1.506
H18,0.936,-3.762,-2.851
H19,2.938,-2.642,-1.574
H20,-2.268,1.868,0.970
H21,-2.001,1.462,-0.727
H22,-0.638,3.425,-0.031
H23,0.981,0.930,-0.726
H24,0.970,2.450,-1.649
H25,2.728,2.010,0.680
H26,2.087,3.611,0.266
H27,0.502,3.250,2.169
H28,0.652,1.493,1.950